Calculated conformers (isolated molecules, atoms numbered as in the SMILES, hydrogens last, machine-learned potential, ±0.1 kcal/mol)

**OB(O)c1cc(OC(F)(F)F)nc(S[C@@H](O)C(F)(F)F)c1O**

conformer: shape | ΔE (kcal/mol)
- 1: H23-O1-B2-O3 0°; O1-B2-O3-H24 -180°; O1-B2-C4-C5 3°; C5-C6-O7-C8 -172°; C6-O7-C8-F9 177°; hydrogen bond O16-H···N12 2.00 Å | 0.00
- 2: H23-O1-B2-O3 179°; O1-B2-O3-H24 0°; O1-B2-C4-C5 -5°; C5-C6-O7-C8 8°; C6-O7-C8-F9 57°; hydrogen bond O22-H···O3 1.78 Å | 8.24
- 3: H23-O1-B2-O3 180°; O1-B2-O3-H24 0°; O1-B2-C4-C5 -1°; C5-C6-O7-C8 3°; C6-O7-C8-F9 58°; hydrogen bond O22-H···O3 1.80 Å | 9.43
- 4: H23-O1-B2-O3 -180°; O1-B2-O3-H24 0°; O1-B2-C4-C5 3°; C5-C6-O7-C8 -171°; C6-O7-C8-F9 58°; hydrogen bond O22-H···O3 1.80 Å | 10.53
- 5: H23-O1-B2-O3 0°; O1-B2-O3-H24 0°; O1-B2-C4-C5 -178°; C5-C6-O7-C8 2°; C6-O7-C8-F9 -62°; hydrogen bond O22-H···O1 1.84 Å | 11.03

**OB(O)c1cc2[nH]cnc2cn1**

- 1: H13-O1-B2-O3 0°; O1-B2-O3-H14 -180°; O1-B2-C4-C5 0°; hydrogen bond O3-H···N12 2.20 Å | 0.00
- 2: H13-O1-B2-O3 0°; O1-B2-O3-H14 0°; O1-B2-C4-C5 0° | 9.26

18
OB(O)c1cc2[nH]cnc2cn1 conformer 1, 0.00 kcal/mol
O -1.57 -1.69 2.59
B -1.43 -1.90 1.25
O -1.96 -3.00 0.66
C -0.62 -0.88 0.38
C -0.03 0.26 0.90
C 0.65 1.07 -0.00
N 1.35 2.24 0.10
C 1.80 2.55 -1.16
N 1.45 1.67 -2.06
C 0.73 0.73 -1.36
C 0.10 -0.44 -1.79
N -0.55 -1.22 -0.94
H -2.08 -2.38 3.01
H -1.74 -2.96 -0.28
H -0.11 0.49 1.96
H 1.51 2.78 0.93
H 2.38 3.43 -1.35
H 0.13 -0.74 -2.83

18
OB(O)c1cc2[nH]cnc2cn1 conformer 2, 9.26 kcal/mol
O 3.20 -0.47 0.46
B 2.13 -1.23 0.86
O 2.23 -2.38 1.57
C 0.71 -0.70 0.46
C 0.60 0.49 -0.26
C -0.69 0.90 -0.58
N -1.21 1.97 -1.26
C -2.58 1.82 -1.24
N -2.97 0.74 -0.62
C -1.80 0.15 -0.19
C -1.59 -1.03 0.54
N -0.37 -1.44 0.85
H 4.06 -0.81 0.72
H 3.13 -2.65 1.78
H 1.49 1.04 -0.55
H -0.71 2.72 -1.69
H -3.23 2.53 -1.71
H -2.42 -1.64 0.86

**OB(O)c1cc2cnc(Oc3cnsn3)c(C(F)(F)F)c2cn1**

- 1: H24-O1-B2-O3 0°; O1-B2-O3-H25 -180°; O1-B2-C4-C5 0°; N8-C9-O10-C11 68°; C9-O10-C11-C12 -166°; hydrogen bond O3-H···N23 2.26 Å | 0.00
- 2: H24-O1-B2-O3 0°; O1-B2-O3-H25 -180°; O1-B2-C4-C5 0°; N8-C9-O10-C11 54°; C9-O10-C11-C12 -154°; hydrogen bond O3-H···N23 2.27 Å | 0.01
- 3: H24-O1-B2-O3 174°; O1-B2-O3-H25 -2°; O1-B2-C4-C5 -28°; N8-C9-O10-C11 61°; C9-O10-C11-C12 -160° | 7.60

**OB(O)c1ccc(C#CC2CCCC2)nc1**

- 1: H17-O1-B2-O3 -179°; O1-B2-O3-H18 0°; O1-B2-C4-C5 -177° | 0.00
- 2: H17-O1-B2-O3 -179°; O1-B2-O3-H18 0°; O1-B2-C4-C5 -175° | 0.02
- 3: H17-O1-B2-O3 -179°; O1-B2-O3-H18 0°; O1-B2-C4-C5 3° | 0.66
- 4: H17-O1-B2-O3 0°; O1-B2-O3-H18 0°; O1-B2-C4-C5 -179° | 1.97
- 5: H17-O1-B2-O3 0°; O1-B2-O3-H18 0°; O1-B2-C4-C5 0° | 2.01

**OB(O)c1ccc([C@@H](O)c2nnn[nH]2)c(C(F)F)c1O**

- 1: H21-O1-B2-O3 178°; O1-B2-O3-H22 -1°; O1-B2-C4-C5 -4°; C6-C7-C8-O9 -45°; C7-C8-O9-H26 -60°; hydrogen bond O20-H···O3 1.78 Å | 0.00
- 2: H21-O1-B2-O3 -1°; O1-B2-O3-H22 179°; O1-B2-C4-C5 177°; C6-C7-C8-O9 -24°; C7-C8-O9-H26 -59°; hydrogen bond O20-H···O1 1.80 Å | 3.09
- 3: H21-O1-B2-O3 0°; O1-B2-O3-H22 0°; O1-B2-C4-C5 -180°; C6-C7-C8-O9 127°; C7-C8-O9-H26 -48°; hydrogen bond O20-H···O1 1.83 Å | 4.87
- 4: H21-O1-B2-O3 -1°; O1-B2-O3-H22 178°; O1-B2-C4-C5 175°; C6-C7-C8-O9 -12°; C7-C8-O9-H26 75°; hydrogen bond O20-H···O1 1.80 Å | 6.65
- 5: H21-O1-B2-O3 0°; O1-B2-O3-H22 0°; O1-B2-C4-C5 180°; C6-C7-C8-O9 -10°; C7-C8-O9-H26 86°; hydrogen bond O20-H···O1 1.83 Å | 7.59

**OB(O)c1ccc(CCc2ccnnc2)cc1**

- 1: H18-O1-B2-O3 0°; O1-B2-O3-H19 0°; O1-B2-C4-C5 -1°; C6-C7-C8-C9 77°; C7-C8-C9-C10 62° | 0.00
- 2: H18-O1-B2-O3 0°; O1-B2-O3-H19 1°; O1-B2-C4-C5 180°; C6-C7-C8-C9 82°; C7-C8-C9-C10 63° | 0.50